Bonds broken and formed, computed (gas phase, 298.15 K, bond dissociation enthalpies in kcal/mol, ±0.6 kcal/mol)

O=[N+]([O-])c1cc(C(F)(F)F)no1 + C (methane) -> CC(F)(F)F + O=[N+]([O-])c1ccno1: ΔH -7.2 kcal/mol
  broken: C-C in O=[N+]([O-])c1cc(C(F)(F)F)no1 108.9, C-H in C (methane) 104.7
  formed: C-C in CC(F)(F)F 102.9, C-H in O=[N+]([O-])c1ccno1 117.9